Isomers, calculated (gas phase, 298.15 K)

**C11H22N4O4S (±0.3 kcal/mol)**

| isomer | relative enthalpy (kcal/mol) |
| --- | --- |
| CC(=O)[C@@H]1CN[C@@H](CN)CCC[C@H]1S(=O)(=O)N/C=N\O | 0.0 |
| CC(=O)[C@@H]1CN[C@@H](CN)CCC[C@H]1S(=O)(=O)N/C=N/O | 4.4 |
| CC(=O)[C@@H]1CN[C@@H](CN)CCC[C@@H]1S(=O)(=O)N/C=N/O | 7.1 |
| CC(=O)[C@@H]1CN[C@@H](CN)CCC[C@@H]1S(=O)(=O)N/C=N\O | 2.9 |

**C5H10O5S (±0.5 kcal/mol)**

| isomer | relative enthalpy (kcal/mol) |
| --- | --- |
| COS(=O)(=O)OCCC(C)=O | 14.7 |
| C[S@@](=O)C(O)(O)CCC(=O)O | 0.0 |
| C[S@@](=O)[C@H](O)[C@@H](O)CC(=O)O | 7.7 |
| CS(=O)(=O)CC(=O)OCCO | 10.4 |
| CS(=O)(=O)C[C@@H](CO)C(=O)O | 0.6 |
| CO[C@@](O)(C=O)CS(C)(=O)=O | 27.1 |

**C8H12O2S (±0.2 kcal/mol)**

| isomer | relative enthalpy (kcal/mol) |
| --- | --- |
| C=C/C=C(\C1CC1)S(C)(=O)=O | 0.0 |
| C=C/C=C(/C1CC1)S(C)(=O)=O | 1.8 |

**C7H14N2O2S (±0.2 kcal/mol)**

| isomer | relative enthalpy (kcal/mol) |
| --- | --- |
| C=C[C@@H](CN)N/C=C\S(C)(=O)=O | 0.7 |
| C=C[C@@H](CN)N/C=C/S(C)(=O)=O | 0.0 |